Bonds broken and formed, computed (gas phase, 298.15 K, bond dissociation enthalpies in kJ/mol, ±2 kJ/mol)

C=CCOC(=O)C(N)OC(C)=O + hydrogen fluoride, F → C=CF + COC(=O)C(N)OC(C)=O: ΔH 52 kJ/mol
  broken: C-C in C=CCOC(=O)C(N)OC(C)=O 419, F-H in hydrogen fluoride, F 570
  formed: C-F in C=CF 519, C-H in COC(=O)C(N)OC(C)=O 418